Reaction energies, calculated (gas phase, 298.15 K, ±3 kJ/mol)

reaction: type | heat of reaction (kJ/mol)
FCN=Cc1ccc(F)cc1 + ClCl -> FCN=Cc1ccc(F)cc1Cl + Cl: chlorination of the aromatic ring | -114.3
c1csc(C2COO2)c1 + ClCl -> Clc1csc(C2COO2)c1 + Cl: chlorination of the aromatic ring | -113.7
c1cnnc(C2CC2)c1 + ClCl -> ClC1(c2cccnn2)CC1 + Cl: chlorination of a saturated carbon | -117.7
CS(=O)(=O)CSCCc1ccccc1 + O[N+](=O)[O-] -> CS(=O)(=O)CSCCc1ccccc1[N+](=O)[O-] + O: nitration of the aromatic ring with nitric acid | -112.2
CC(=O)OCN(C)C(=O)Cc1ccccc1 + O[N+](=O)[O-] -> CC(=O)OCN(C)C(=O)Cc1ccccc1[N+](=O)[O-] + O: nitration of the aromatic ring with nitric acid | -120.2
O=C(OCCCO)OCOC(F)(F)F -> O=CCCOC(=O)OCOC(F)(F)F + [H][H]: loss of hydrogen from the alcohol | 73.6